Calculated reaction enthalpies from bond strengths (gas phase, 298.15 K, bond dissociation enthalpies in kcal/mol, from a machine-learned potential, ±0.6 kcal/mol):

Cc1ccc(CCP(C)C)cc1 + S → Cc1ccc(S)cc1 + CCP(C)C: ΔH 5.3 kcal/mol
  broken: C-C in Cc1ccc(CCP(C)C)cc1 101.9, S-H in S 90.9
  formed: C-S in Cc1ccc(S)cc1 87.8, C-H in CCP(C)C 99.7